## Computed enthalpies of isomers (isolated molecules, 298.15 K, machine-learned potential, ±0.4 kcal/mol)

### C14H17N

isomer,relative enthalpy (kcal/mol)
Cc1ccc([C@@H]2CC[C@H](CC#N)C2)cc1,0.0
Cc1ccc([C@@H]2CC[C@@H](CC#N)C2)cc1,0.2

### C7H12O3Si

isomer,relative enthalpy (kcal/mol)
CC(=O)O[C@@H]1CC[C@H]([SiH3])C1=O,0.0
C[Si](C)(C)C(=O)CC(=O)C=O,1.4
OCC[SiH2]OCc1ccco1,2.2
COC(=O)[C@@H]1CC[C@H]([SiH3])C1=O,3.0
C=C(C)CC(=O)OC(=O)C[SiH3],7.0
O=C(C[SiH3])OC(=O)CC1CC1,16.3
CC(=O)CC(=O)CCC(=O)[SiH3],18.8
[SiH3]COCOCc1ccco1,47.7

### C9H12S

isomer	relative enthalpy (kcal/mol)
CCCc1cccc(S)c1	0.0
CCc1cccc(CS)c1	0.0
CSCc1ccc(C)cc1	0.7
CCSCc1ccccc1	2.4
(2-thienyl)cyclopentane, c1csc(C2CCCC2)c1	6.0
C=CCc1ccc(CC)s1	18.9
C[C@@H]1CC[C@H]1c1cccs1	21.1
CC[C@@H]1C[C@H]1c1cccs1	24.3
C=C/C=C/C=C/C=C\SC	45.9
C#C[C@@H]1CCC=C[C@H]1SC	52.0
C#CC[C@@H]1CCC=C1SC	52.5
C#CC/C=C/[C@@H]1C[C@@H]1SC	77.6

### C13H24N2O

isomer,relative enthalpy (kcal/mol)
CN(C)[C@@H]1C[C@@H](N)[C@H]2CCCC[C@H](C=O)[C@@H]21,0.0
CN(C)[C@@H]1C[C@@H](N)[C@@H]2CCCC[C@@H](C=O)[C@H]21,0.4
CN(C)[C@@H]1C[C@@H](N)[C@H]2CCCC[C@@H](C=O)[C@@H]21,2.0
CN(C)[C@@H]1C[C@@H](N)[C@H]2CCCC[C@@H](C=O)[C@H]21,2.6